## Computed vibrations (isolated molecules, harmonic)

### C#CN1C[C@@H]2[C@H](C(N)=O)[C@@](C(F)F)([Si](C)(C)C)[C@H]2[C@@]1(C)NC, C15H25F2N3OSi

Frequencies (harmonic, cm-1): 30, 40, 54, 66, 73, 84, 86, 112, 117, 133, 145, 150, 161, 173, 179, 188, 193, 200, 212, 216, 222, 240, 244, 254, 282, 292, 312, 327, 332, 339, 368, 379, 394, 444, 457, 480, 515, 537, 556, 570, 581, 614, 646, 659, 662, 664, 686, 691, 697, 708, 759, 769, 784, 800, 809, 825, 863, 872, 877, 888, 905, 967, 984, 1015, 1041, 1069, 1076, 1083, 1095, 1106, 1117, 1137, 1147, 1158, 1164, 1175, 1182, 1215, 1231, 1248, 1286, 1289, 1290, 1295, 1299, 1311, 1331, 1348, 1391, 1401, 1411, 1416, 1436, 1452, 1456, 1458, 1461, 1463, 1470, 1478, 1484, 1490, 1499, 1513, 1517, 1525, 1534, 1630, 1751, 2172, 3014, 3027, 3028, 3029, 3037, 3047, 3052, 3070, 3079, 3099, 3101, 3103, 3111, 3112, 3112, 3121, 3131, 3131, 3135, 3136, 3143, 3472, 3541, 3598, 3736
Zero-point energy: 1018 kJ/mol
Entropy at 298.15 K (vibrations below 60 cm^-1 counted as 60): 709.8 J/(mol K)
Rotational constants (GHz): 0.362, 0.234, 0.185

### C#CN1C[C@@H]2[C@@H]1[C@@H](CO)C[C@H]2OC, C10H15NO2

Frequencies (harmonic, cm-1): 51, 72, 94, 103, 119, 184, 194, 233, 246, 270, 327, 350, 392, 438, 472, 486, 510, 551, 562, 593, 623, 654, 659, 782, 822, 888, 942, 965, 976, 997, 1026, 1036, 1049, 1088, 1104, 1124, 1140, 1164, 1170, 1185, 1193, 1212, 1229, 1236, 1245, 1274, 1276, 1300, 1308, 1343, 1370, 1371, 1400, 1416, 1428, 1444, 1481, 1490, 1500, 1508, 1515, 1517, 2182, 2977, 2991, 2997, 3013, 3046, 3052, 3062, 3067, 3083, 3099, 3126, 3144, 3145, 3471, 3794
Zero-point energy: 628 kJ/mol
Entropy at 298.15 K (vibrations below 60 cm^-1 counted as 60): 469.7 J/(mol K)
Rotational constants (GHz): 1.147, 0.591, 0.438